Conformers (calculated, gas phase, atoms numbered as in the SMILES, hydrogens last, from a machine-learned potential, ±0.4 kJ/mol):

FC/N=C/c1ccc(F)cc1:

conformer,shape,ΔE (kJ/mol)
1,F1-C2-N3-C4 0°; N3-C4-C5-C6 179°,0.0
2,F1-C2-N3-C4 179°; N3-C4-C5-C6 -180°,16.2

FC/N=C\c1ccc(F)cc1:

conformer,shape,ΔE (kJ/mol)
1,F1-C2-N3-C4 160°; N3-C4-C5-C6 -154°,0.0
2,F1-C2-N3-C4 -87°; N3-C4-C5-C6 -147°,4.9
3,F1-C2-N3-C4 13°; N3-C4-C5-C6 -142°,5.8

CS(=O)(=O)c1ccc(C(=O)[C@H]2NCCCS2)c2sncc12:

conformer,shape,ΔE (kJ/mol)
1,C1-S2-C5-C6 -102°; C7-C8-C9-O10 179°; C8-C9-C11-N12 66°; C9 on C11 axial,0.0
2,C1-S2-C5-C6 -104°; C7-C8-C9-O10 178°; C8-C9-C11-N12 159°; C9 on C11 axial,3.7
3,C1-S2-C5-C6 -103°; C7-C8-C9-O10 180°; C8-C9-C11-N12 -54°; C9 on C11 equatorial,4.1
4,C1-S2-C5-C6 -104°; C7-C8-C9-O10 180°; C8-C9-C11-N12 165°,7.5
5,C1-S2-C5-C6 -104°; C7-C8-C9-O10 -179°; C8-C9-C11-N12 160°,10.9